Relaxed molecules: computed positions (nm); atoms in the order of the SMILES, hydrogens last

atom x y z
O1 -0.0332 -0.2292 -0.1072
C2 0.0660 -0.2181 -0.0071
C3 0.0512 -0.0895 0.0729
C4 0.0891 0.0310 -0.0092
N5 0.0081 0.0562 -0.1296
C6 0.0078 0.1554 -0.0178
Si7 -0.1565 0.1828 0.0658
H8 -0.0462 -0.1408 -0.1436
H9 0.1663 -0.2227 -0.0512
H10 0.0548 -0.3045 0.0582
H11 0.1152 -0.0932 0.1614
H12 -0.0521 -0.0823 0.1069
H13 0.1959 0.0448 -0.0217
H14 0.0672 0.0900 -0.2046
H15 0.0664 0.2449 -0.0363
H16 -0.2302 0.2865 -0.0088
H17 -0.1348 0.2304 0.2041
H18 -0.2352 0.0585 0.0679

SMILES: OCC[C@H]1N[C@H]1[SiH3]


atom x y z
C1 -0.0475 -0.3768 0.0934
C2 -0.0065 -0.2405 0.0454
C3 -0.0215 -0.1278 0.1260
C4 0.0183 -0.0021 0.0820
C5 0.0738 0.0151 -0.0450
C6 0.1171 0.1459 -0.0961
C7 0.0554 0.2645 -0.0798
C8 -0.0727 0.2857 -0.0150
C9 -0.1255 0.4059 0.0075
F10 -0.0604 0.5189 -0.0249
C11 0.0912 -0.0985 -0.1248
C12 0.0510 -0.2237 -0.0807
H13 -0.1056 -0.4291 0.0176
H14 0.0399 -0.4380 0.1160
H15 -0.1078 -0.3699 0.1838
H16 -0.0639 -0.1386 0.2250
H17 0.0088 0.0830 0.1480
H18 0.2078 0.1450 -0.1553
H19 0.1024 0.3522 -0.1222
H20 -0.1327 0.2009 0.0146
H21 -0.2218 0.4250 0.0523
H22 0.1356 -0.0879 -0.2229
H23 0.0646 -0.3098 -0.1448

SMILES: Cc1ccc(/C=C\C=C/F)cc1


atom x y z
C1 0.3071 0.0103 -0.1512
C2 0.1707 -0.0414 -0.1460
C3 0.0581 -0.0843 -0.1438
C4 -0.0783 -0.1360 -0.1335
C5 -0.1248 -0.1274 0.0104
O6 -0.1535 -0.2228 0.0779
C7 -0.1388 0.0152 0.0647
O8 -0.1686 0.1077 -0.0064
O9 -0.1185 0.0213 0.1955
C10 -0.1354 0.1523 0.2515
H11 0.3661 -0.0449 -0.2240
H12 0.3554 0.0008 -0.0542
H13 0.3074 0.1154 -0.1795
H14 -0.0839 -0.2401 -0.1641
H15 -0.1452 -0.0760 -0.1952
H16 -0.2379 0.1855 0.2379
H17 -0.0682 0.2226 0.2032
H18 -0.1119 0.1419 0.3568

SMILES: CC#CCC(=O)C(=O)OC


atom x y z
O1 0.2171 0.0392 -0.0490
C2 0.1018 0.0128 -0.0201
C3 0.0162 0.1112 0.0517
C4 0.0689 0.2256 0.0956
C5 -0.0087 0.3339 0.1636
O6 0.0066 0.4565 0.0965
O7 -0.1433 0.2955 0.1715
C8 0.0434 -0.1192 -0.0580
C9 0.1156 -0.1993 -0.1470
C10 0.0676 -0.3233 -0.1857
C11 -0.0535 -0.3680 -0.1337
Cl12 -0.1140 -0.5228 -0.1813
C13 -0.1266 -0.2909 -0.0445
C14 -0.0778 -0.1662 -0.0073
H15 -0.0887 0.0913 0.0669
H16 0.1742 0.2455 0.0798
H17 0.0322 0.3524 0.2632
H18 -0.0175 0.4422 0.0045
H19 -0.1904 0.3665 0.2156
H20 0.2096 -0.1622 -0.1849
H21 0.1224 -0.3853 -0.2550
H22 -0.2200 -0.3281 -0.0050
H23 -0.1350 -0.1074 0.0628

SMILES: O=C(/C=C/C(O)O)c1ccc(Cl)cc1